Enthalpies of isomers, computed (isolated molecules, 298.15 K)

C16H18N2OS (±0.9 kcal/mol)

isomer	enthalpy above the lowest of these (kcal/mol)
O=C(Nc1ccc2ccccc2c1)N[C@H]1CCCCS1	0.0
CC(=O)[C@H]1CC[C@H](Sc2ccc3ccncc3c2)CN1	27.6
O[C@H](c1cnsc1)c1c2c(cc3c1CCN3)CCCC2	29.4
O=C[C@H]1CCC[C@@H](CSc2cnnc3ccccc23)C1	49.5
C#Cc1c(CNc2nscc2C)cccc1COCC	75.1

C7H7NO4 (±0.2 kcal/mol)

isomer	enthalpy above the lowest of these (kcal/mol)
O=C(O)[C@@H]1C=C[C@@H]([N+](=O)[O-])C=C1	0.0
O=C(O)[C@@H]1C=C[C@H]([N+](=O)[O-])C=C1	0.0

C13H18N2O2 (±0.3 kcal/mol)

isomer	enthalpy above the lowest of these (kcal/mol)
Cc1ncnc2c1C[C@H]1CCCO[C@@H]1CCO2	0.0
Cc1ncnc2c1C[C@H]1CCCO[C@H]1CCO2	0.9

C11H9F3O2 (±0.3 kcal/mol)

isomer	enthalpy above the lowest of these (kcal/mol)
O=C(/C=C(\O)C(F)F)Cc1ccc(F)cc1	0.0
O=C(/C=C(/O)C(F)F)Cc1ccc(F)cc1	8.2

C5H8FN (±0.3 kcal/mol)

isomer	enthalpy above the lowest of these (kcal/mol)
C[C@H](C#N)CCF	0.0
F[C@H]1CC[C@@H]2N[C@H]12	17.6
FC/N=C/C1CC1	27.1
NCC#CCCF	39.3

C12H20S (±0.2 kcal/mol)

isomer	enthalpy above the lowest of these (kcal/mol)
C1CS[C@H]2[C@H](C1)CC[C@@H]1CCC[C@@H]12	0.0
C1CS[C@H]2[C@H](C1)CC[C@H]1CCC[C@H]12	0.1
C1CS[C@H]2[C@H](C1)CC[C@@H]1CCC[C@H]12	7.2
C1CS[C@H]2[C@@H](C1)CC[C@H]1CCC[C@H]12	8.2